# Conformers, calculated (isolated molecules, atoms numbered as in the SMILES, hydrogens last, ±0.1 kcal/mol)

## C=C(C)C[C@H](Br)CC

conformer	shape	energy above the lowest (kcal/mol)
1	C1-C2-C4-C5 -119°; C2-C4-C5-Br6 -174°; C4-C5-C7-C8 -175°	0.00
2	C1-C2-C4-C5 127°; C2-C4-C5-Br6 -58°; C4-C5-C7-C8 -174°	0.11
3	C1-C2-C4-C5 -119°; C2-C4-C5-Br6 -177°; C4-C5-C7-C8 56°	0.27
4	C1-C2-C4-C5 127°; C2-C4-C5-Br6 -58°; C4-C5-C7-C8 -66°	0.75
5	C1-C2-C4-C5 12°; C2-C4-C5-Br6 -166°; C4-C5-C7-C8 -171°	0.97

## CONC(=S)Nc1ccc(OC)cc1

conformer	shape	energy above the lowest (kcal/mol)
1	C1-O2-N3-C4 -123°; O2-N3-C4-S5 -160°; N3-C4-N6-C7 177°; C4-N6-C7-C8 146°; C9-C10-O11-C12 -180°; hydrogen bond N6-H···O2 2.03 Å	0.00
2	C1-O2-N3-C4 128°; O2-N3-C4-S5 159°; N3-C4-N6-C7 -179°; C4-N6-C7-C8 38°; C9-C10-O11-C12 -2°; hydrogen bond N6-H···O2 2.03 Å	0.01
3	C1-O2-N3-C4 -123°; O2-N3-C4-S5 -160°; N3-C4-N6-C7 177°; C4-N6-C7-C8 138°; C9-C10-O11-C12 1°; hydrogen bond N6-H···O2 2.05 Å	0.19
4	C1-O2-N3-C4 -128°; O2-N3-C4-S5 -159°; N3-C4-N6-C7 179°; C4-N6-C7-C8 137°; C9-C10-O11-C12 -1°; hydrogen bond N6-H···O2 2.04 Å	0.20
5	C1-O2-N3-C4 -67°; O2-N3-C4-S5 148°; N3-C4-N6-C7 -20°; C4-N6-C7-C8 150°; C9-C10-O11-C12 179°	3.86

## ClC(Cc1ccccc1)Cc1ccccc1

conformer	shape	energy above the lowest (kcal/mol)
1	Cl1-C2-C3-C4 -173°; C2-C3-C4-C5 -108°; Cl1-C2-C10-C11 66°; C2-C10-C11-C12 78°	0.00
2	Cl1-C2-C3-C4 171°; C2-C3-C4-C5 105°; Cl1-C2-C10-C11 -67°; C2-C10-C11-C12 -82°	0.00
3	Cl1-C2-C3-C4 -69°; C2-C3-C4-C5 -81°; Cl1-C2-C10-C11 170°; C2-C10-C11-C12 -71°	0.01
4	Cl1-C2-C3-C4 72°; C2-C3-C4-C5 -76°; Cl1-C2-C10-C11 173°; C2-C10-C11-C12 -56°	0.49
5	Cl1-C2-C3-C4 -65°; C2-C3-C4-C5 -76°; Cl1-C2-C10-C11 65°; C2-C10-C11-C12 77°	0.85

## S[C@H]1O[C@H]2CCCCC[C@H]2[C@H]2CC[C@H]21

conformer	shape	energy above the lowest (kcal/mol)
1	H15-S1-C2-O3 68°	0.00
2	H15-S1-C2-O3 -73°	0.25
3	H15-S1-C2-O3 -163°	1.55
4	H15-S1-C2-O3 66°	1.96
5	H15-S1-C2-O3 67°	2.37